Enthalpies of isomers, calculated (gas phase, 298.15 K, ±0.009 eV)

C6H6F2O3

isomer: ΔH relative to the lowest isomer listed (eV)
O=C(O)CC(=O)/C=C/C(F)F: 0.000
O=C(O)CC(=O)/C=C\C(F)F: 0.077

C7H11BrO

C=C[C@H](C)OC/C=C\Br: 0.000
C=C[C@H](C)OC/C=C/Br: 0.003